## Computed heats of reaction (isolated molecules, 298.15 K, machine-learned potential, ±0.6 kcal/mol)

reaction	ΔH (kcal/mol)
C=CC1COC(O)C1 + ClCl -> C=CC1COC(O)C1Cl + Cl	-29.0
C=CC(C)OC(C)=N + Br -> CC(=N)OC(C)C(C)Br	-20.2